**Reaction energies (calculated, isolated molecules, 298.15 K, ±4 kJ/mol)**

| reaction | reaction enthalpy (kJ/mol) |
| --- | --- |
| C#Cc1ccc2ccc(SC)nc2c1 + nitric acid, O[N+](=O)[O-] → C#Cc1cc([N+](=O)[O-])c2ccc(SC)nc2c1 + water, O | -109 |